# Isomers, calculated (gas phase, 298.15 K, from a machine-learned potential, ±1 kJ/mol)

## C10H11FO

isomer: enthalpy above the lowest of these (kJ/mol)
OCC/C=C/c1ccc(F)cc1: 0.0
OCC/C=C\c1ccc(F)cc1: 6.8

## C11H10ClNO3

C=C(CO/C=C\Cl)c1ccc([N+](=O)[O-])cc1: 0.0
C=C(CO/C=C/Cl)c1ccc([N+](=O)[O-])cc1: 2.6